Conformers, computed (isolated molecules, atoms numbered as in the SMILES, hydrogens last, ±0.1 kcal/mol)

O=C(Nc1cnsn1)c1nc(Cl)no1:

conformer	shape	ΔE (kcal/mol)
1	O1-C2-N3-C4 -1°; C2-N3-C4-C5 1°; O1-C2-C9-N10 179°	0.00
2	O1-C2-N3-C4 0°; C2-N3-C4-C5 0°; O1-C2-C9-N10 0°	2.61
3	O1-C2-N3-C4 1°; C2-N3-C4-C5 179°; O1-C2-C9-N10 -179°	5.53

C=C(/C=C\S(C)(=O)=O)CC:

conformer	shape	ΔE (kcal/mol)
1	C1-C2-C3-C4 -46°; C3-C4-S5-C6 -52°; C1-C2-C9-C10 116°	0.00
2	C1-C2-C3-C4 50°; C3-C4-S5-C6 52°; C1-C2-C9-C10 1°	0.33
3	C1-C2-C3-C4 86°; C3-C4-S5-C6 -82°; C1-C2-C9-C10 -1°	0.49
4	C1-C2-C3-C4 49°; C3-C4-S5-C6 52°; C1-C2-C9-C10 110°	0.85